Conformers, calculated (isolated molecules, atoms numbered as in the SMILES, hydrogens last, ±0.1 kcal/mol)

**C=Cn1cnnc1C**

conformer: shape | relative energy (kcal/mol)
1: C1-C2-N3-C4 1° | 0.00
2: C1-C2-N3-C4 -180° | 0.79

**C=C/C=C(/CC#N)C(=O)c1ccc(F)cc1**

1: C1-C2-C3-C4 -178°; C3-C4-C5-C6 -4°; C3-C4-C8-O9 -132°; C4-C8-C10-C11 -164° | 0.00
2: C1-C2-C3-C4 -180°; C3-C4-C5-C6 -113°; C3-C4-C8-O9 -126°; C4-C8-C10-C11 -164° | 0.77
3: C1-C2-C3-C4 -179°; C3-C4-C5-C6 -113°; C3-C4-C8-O9 -127°; C4-C8-C10-C11 -161° | 0.79

**COC(=O)CC(=O)O[C@H](C)Cc1cccs1**

1: C1-O2-C3-O4 0°; O2-C3-C5-C6 -175°; C3-C5-C6-O7 -102°; C5-C6-O8-C9 -173°; C6-O8-C9-C10 -159° | 0.00
2: C1-O2-C3-O4 -4°; O2-C3-C5-C6 -83°; C3-C5-C6-O7 1°; C5-C6-O8-C9 -177°; C6-O8-C9-C10 -88° | 0.31
3: C1-O2-C3-O4 3°; O2-C3-C5-C6 70°; C3-C5-C6-O7 -147°; C5-C6-O8-C9 180°; C6-O8-C9-C10 -81° | 0.32
4: C1-O2-C3-O4 -4°; O2-C3-C5-C6 -82°; C3-C5-C6-O7 2°; C5-C6-O8-C9 -180°; C6-O8-C9-C10 -156° | 0.47
5: C1-O2-C3-O4 0°; O2-C3-C5-C6 179°; C3-C5-C6-O7 100°; C5-C6-O8-C9 176°; C6-O8-C9-C10 -154° | 0.54

**CN1CCN(O)CC1**

1: C4-N5-O6-H16 121°; C1 on N2 equatorial; O6 on N5 equatorial | 0.00
2: C4-N5-O6-H16 59°; C1 on N2 equatorial; O6 on N5 equatorial | 1.95
3: C4-N5-O6-H16 -122°; C1 on N2 axial; O6 on N5 axial | 5.06
4: C4-N5-O6-H16 -61°; hydrogen bond O6-H···N2 1.95 Å | 7.30

**C=CCC[C@H](C)OC(=O)CCc1ccccc1**

1: C1-C2-C3-C4 1°; C2-C3-C4-C5 -176°; C3-C4-C5-C6 62°; C4-C5-O7-C8 -80°; C5-O7-C8-O9 0° | 0.00
2: C1-C2-C3-C4 -116°; C2-C3-C4-C5 -175°; C3-C4-C5-C6 -172°; C4-C5-O7-C8 -148°; C5-O7-C8-O9 -1° | 0.61
3: C1-C2-C3-C4 -118°; C2-C3-C4-C5 60°; C3-C4-C5-C6 178°; C4-C5-O7-C8 -154°; C5-O7-C8-O9 -1° | 1.12
4: C1-C2-C3-C4 120°; C2-C3-C4-C5 178°; C3-C4-C5-C6 -177°; C4-C5-O7-C8 -154°; C5-O7-C8-O9 0° | 1.51
5: C1-C2-C3-C4 -117°; C2-C3-C4-C5 -180°; C3-C4-C5-C6 -177°; C4-C5-O7-C8 -155°; C5-O7-C8-O9 2° | 1.56

**CC#C[C@@H]1[C@H]2[C@H](c3ccc(C)cc3)[C@@H]12**

1: C5-C6-C7-C8 -34° | 0.00
2: C5-C6-C7-C8 -35° | 0.01
3: C5-C6-C7-C8 -126° | 2.00